Tautomers, calculated (gas phase, 298.15 K, from a machine-learned potential, ±2 kJ/mol)

tautomer A: tautomer B, ΔH (A to B) (kJ/mol), ΔG (A to B) (kJ/mol)
- CC(C)(C)C=C(S)OCC1CCC1: CC(C)(C)CC(=S)OCC1CCC1, -71.9, -66.7
- CC(C)(C)C=C(S)OCCCl: CC(C)(C)CC(=S)OCCCl, -71.3, -68.5
- CC(C)(C)COC(S)=CCO: CC(C)(C)COC(=S)CCO, -68.6, -64.0
- CC(C)C=C(S)OCOC(F)(F)F: CC(C)CC(=S)OCOC(F)(F)F, -58.1, -54.6
- CC(C)C=C(S)OCc1ccc(C#N)cc1: CC(C)CC(=S)OCc1ccc(C#N)cc1, -59.4, -56.3
- CC=C(S)OCCC(=O)O: CCC(=S)OCCC(=O)O, -57.5, -56.7
- CC=C(S)OCC=C(O)O: CCC(=S)OCCC(=O)O, -155.9, -154.0
- CCC(=S)OCC=C(O)O: CCC(=S)OCCC(=O)O, -81.1, -84.7
- CC=C(S)OCCc1ccccc1: CCC(=S)OCCc1ccccc1, -58.2, -57.9
- CCC=C(S)OC=C(O)O: CCCC(=S)OCC(=O)O, -165.0, -158.9
- CCC=C(S)OCC(=O)O: CCCC(=S)OCC(=O)O, -66.4, -63.2
- CCCC(=S)OC=C(O)O: CCCC(=S)OCC(=O)O, -111.0, -106.0